## Bridge cut from silver chloride, Ag25Cl25, calculated

Root-mean-square spreads of the atoms along three axes (Å): as cut 6.2 × 3.5 × 1.3, relaxed 3.9 × 2.9 × 2.1

Energy released: 15.6 eV, ±2%

As cut (Å):
Cl -8.06 -0.04 0.03
Ag -8.11 0.00 2.71
Cl -8.11 0.01 5.38
Ag -8.13 -0.01 8.12
Ag -8.09 2.69 -0.01
Cl -8.10 2.71 2.70
Ag -8.13 2.68 5.37
Cl -8.06 2.72 8.08
Ag -5.39 -0.03 -0.01
Cl -5.38 -0.01 2.68
Ag -5.41 0.00 5.40
Cl -5.42 -0.02 8.14
Ag -5.41 -0.03 10.79
Ag -5.41 2.72 8.13
Cl -2.70 0.01 5.42
Ag -2.72 0.00 8.10
Cl -2.71 0.02 10.76
Cl -2.69 2.72 8.11
Ag 0.01 0.03 -0.00
Cl -0.00 -0.01 2.63
Ag -0.06 -0.01 5.38
Cl 0.02 0.01 8.12
Ag -0.00 0.01 10.79
Cl -0.00 2.69 -0.00
Ag -0.03 2.71 2.70
Cl -0.02 2.70 5.41
Ag 0.00 2.67 8.10
Cl 2.69 0.03 0.02
Ag 2.69 0.04 2.72
Cl 2.69 -0.02 5.40
Ag 2.67 0.01 8.14
Cl 2.68 -0.05 10.81
Cl 2.72 2.71 8.13
Ag 5.36 -0.02 5.41
Cl 5.39 0.01 8.11
Ag 5.39 -0.02 10.83
Ag 5.37 2.74 8.13
Cl 8.07 0.04 -0.01
Ag 8.13 -0.06 2.72
Cl 8.12 -0.01 5.41
Ag 8.09 0.04 8.09
Cl 8.13 0.02 10.84
Ag 8.12 2.70 0.01
Cl 8.11 2.66 2.66
Ag 8.12 2.72 5.39
Cl 8.10 2.71 8.11
Ag 10.83 0.01 0.01
Cl 10.79 -0.02 2.73
Ag 10.81 0.00 5.41
Cl 10.81 -0.01 8.07

Relaxed (Å):
Cl -5.55 3.21 1.61
Ag -2.00 2.43 4.06
Cl -4.18 2.21 5.48
Ag -3.71 1.75 8.38
Ag -3.84 4.29 2.78
Cl -2.00 5.18 4.00
Ag -2.50 4.41 6.22
Cl -2.46 3.90 8.55
Ag -4.84 1.26 2.79
Cl -4.30 -0.99 3.47
Ag -3.91 -0.34 6.07
Cl -5.16 -0.21 8.46
Ag -3.49 -1.65 9.48
Ag -0.79 2.20 7.61
Cl -2.88 -2.69 6.64
Ag -0.87 -1.59 7.90
Cl -1.82 -3.12 10.42
Cl -1.36 0.38 9.44
Ag 1.23 0.71 2.29
Cl -0.19 -2.13 2.73
Ag -1.39 -2.38 4.80
Cl 1.18 -2.35 6.52
Ag 0.06 -1.65 10.70
Cl -0.93 1.80 1.82
Ag -2.10 -0.21 2.71
Cl -0.93 0.56 5.54
Ag 1.68 0.00 5.68
Cl 2.68 -0.76 0.80
Ag 2.16 -1.98 3.36
Cl 3.06 1.37 4.06
Ag 2.21 -1.54 8.62
Cl 2.34 -0.92 11.05
Cl 1.73 1.72 7.77
Ag 4.65 -0.14 5.51
Cl 4.61 -0.80 7.93
Ag 3.48 0.96 9.86
Ag 3.54 3.10 6.90
Cl 6.36 0.55 0.56
Ag 5.26 -0.75 2.24
Cl 4.49 -2.25 3.97
Ag 6.06 1.67 7.61
Cl 4.95 2.87 9.36
Ag 3.63 1.46 0.72
Cl 3.95 3.82 0.85
Ag 4.38 4.03 3.19
Cl 4.90 4.51 5.50
Ag 6.74 2.70 1.51
Cl 7.50 4.63 2.68
Ag 7.03 3.04 4.43
Cl 7.12 0.92 5.57